Computed bonds broken and formed (isolated molecules, 298.15 K, bond dissociation enthalpies in kJ/mol, ±2 kJ/mol)

CP(C)[SiH2]CCc1ccccc1 + ClCl (chlorine) -> CP(C)[SiH2]C(Cl)Cc1ccccc1 + Cl (hydrogen chloride): ΔH -119.2 kJ/mol
  broken: C-H in CP(C)[SiH2]CCc1ccccc1 403.3, Cl-Cl in ClCl (chlorine) 242.0
  formed: C-Cl in CP(C)[SiH2]C(Cl)Cc1ccccc1 333.4, H-Cl in Cl (hydrogen chloride) 431.1